Computed isomers of C10H13N (gas phase, 298.15 K, machine-learned potential, ±0.5 kcal/mol)

isomer              relative enthalpy (kcal/mol)
CCc1cc(C2CC2)ccn1   9.2
C=Cc1ccc(C(C)C)cn1  1.7
C/C(=C\N)Cc1ccccc1  0.0